Calculated positions (Å) and forces (kcal/mol/Å, ±0.2), distorted molecules. Atoms in the order of the SMILES, hydrogens last

# N#CCC[N+](=O)[O-]

Energy above the relaxed shape: 64.7 kcal/mol

atom x y z Fx Fy Fz
N1 1.401 2.431 0.133 -11.5 -166.6 -20.6
C2 1.286 1.203 -0.015 18.9 303.1 10.0
C3 1.054 -0.109 -0.057 -13.1 -124.5 30.2
C4 -0.373 -0.523 0.440 82.2 -65.6 -89.8
N5 -1.474 -0.218 -0.382 -19.0 71.9 -151.6
O6 -2.609 0.004 0.043 48.9 -20.7 -10.6
O7 -1.084 0.056 -1.741 -42.6 -33.0 126.4
H8 1.095 -0.589 -1.020 14.6 4.8 -10.2
H9 1.931 -0.455 0.619 -40.9 -14.3 -18.8
H10 -0.603 -0.345 1.338 -38.1 72.2 160.9
H11 -0.342 -1.578 0.642 0.7 -27.3 -25.9

Bond to hydrogen, length, relaxed length, force on H away from its neighbour:
C3–H8 1.077 1.088 7.5
C3–H9 1.160 1.090 -37.6
C4–H10 0.944 1.086 176.0
C4–H11 1.075 1.087 22.0

# CP(C)c1ccc(-c2ccc(F)cc2)[nH]1

Energy above the relaxed shape: 77.3 kcal/mol

atom x y z Fx Fy Fz
C1 -2.313 -1.394 -3.263 41.9 -94.1 -5.0
P2 -0.571 -0.703 -3.024 -43.6 -8.7 -35.0
C3 -0.917 0.771 -4.089 4.2 67.3 98.2
C4 -0.751 -0.042 -1.384 -49.5 5.6 -90.3
C5 -1.614 0.762 -0.722 -123.5 37.5 -105.7
C6 -1.206 0.952 0.494 76.7 27.6 202.1
C7 0.071 0.265 0.773 -132.6 8.5 -179.2
C8 0.876 0.083 1.841 58.0 -1.5 116.2
C9 2.251 -0.103 1.690 31.9 -10.3 42.0
C10 3.213 -0.242 2.763 -111.1 22.0 40.7
C11 2.630 -0.103 4.081 -36.6 -10.5 -104.2
F12 3.404 -0.238 5.086 36.6 -2.7 60.2
C13 1.217 0.062 4.277 59.0 6.5 21.5
C14 0.380 0.205 3.235 164.5 -32.0 -99.3
N15 0.193 -0.339 -0.611 133.1 -16.2 175.7
H16 -2.444 -1.769 -4.331 1.7 16.7 30.7
H17 -2.508 -2.315 -2.579 14.7 30.7 -26.6
H18 -3.029 -0.728 -2.957 -39.6 45.0 6.4
H19 -0.046 1.475 -3.919 -19.7 -15.1 -11.3
H20 -1.848 1.387 -3.751 33.4 -29.4 -11.0
H21 -1.012 0.553 -5.074 -3.4 -19.5 -67.8
H22 -2.569 1.203 -1.180 38.9 -17.6 17.4
H23 -1.614 1.571 1.393 6.9 -24.2 -50.1
H24 2.652 -0.148 0.724 9.6 0.1 -31.4
H25 4.250 -0.365 2.685 26.6 -4.3 -10.7
H26 0.874 0.180 5.295 -1.6 -3.3 1.2
H27 -0.538 0.337 3.364 -175.4 25.3 25.4
H28 0.976 -0.938 -0.799 -1.0 -3.4 -10.0

Bond to hydrogen, length, relaxed length, force on H away from its neighbour:
C1–H16 1.139 1.091 -34.5
C1–H17 1.164 1.089 -42.4
C1–H18 1.025 1.090 58.8
C3–H19 1.133 1.089 -26.2
C3–H20 1.166 1.090 -45.4
C3–H21 1.013 1.090 70.4
C5–H22 1.147 1.077 -46.1
C6–H23 1.165 1.076 -53.9
C9–H24 1.047 1.082 32.6
C10–H25 1.047 1.080 27.6
C13–H26 1.081 1.078 1.3
C14–H27 0.936 1.081 179.0
N15–H28 1.004 1.004 3.1

# O=CCBB(O)O

Energy above the relaxed shape: 60.9 kcal/mol

atom x y z Fx Fy Fz
O1 -1.120 -0.512 -1.850 -12.2 27.4 42.5
C2 0.107 -0.440 -1.761 -110.8 -130.8 -158.5
C3 0.872 0.355 -0.990 167.4 -27.8 54.6
B4 0.945 -0.283 0.494 30.1 -34.1 -70.1
B5 -0.271 0.079 1.377 -160.1 74.7 144.4
O6 -0.130 0.523 2.818 10.4 -30.1 -75.4
O7 -1.734 0.194 1.007 102.0 -5.4 71.9
H8 0.385 -1.130 -2.670 40.2 23.1 42.9
H9 1.931 0.256 -1.488 -41.1 21.8 24.8
H10 0.449 1.255 -0.978 -28.8 91.6 1.4
H11 1.581 -1.275 0.623 8.8 4.6 3.7
H12 -0.937 0.777 3.287 1.6 -4.5 -18.2
H13 -1.876 0.122 0.101 -7.6 -10.6 -63.8

Bond to hydrogen, length, relaxed length, force on H away from its neighbour:
C2–H8 1.175 1.100 -37.3
C3–H9 1.174 1.087 -49.4
C3–H10 0.995 1.090 95.2
B4–H11 1.185 1.193 1.3
O6–H12 0.967 0.961 -11.3
O7–H13 0.920 0.967 64.8

# COC(=O)/C=C\C=N\c1ccccc1

Energy above the relaxed shape: 217.8 kcal/mol

atom x y z Fx Fy Fz
C1 1.799 -1.594 4.708 -285.2 -42.4 112.3
O2 0.689 -2.309 3.738 46.0 21.9 -30.5
C3 0.570 -1.802 2.372 155.1 222.5 192.2
O4 1.046 -0.576 2.152 -26.7 -126.7 8.1
C5 -0.390 -2.402 1.772 -175.0 -114.6 -182.7
C6 -0.963 -1.993 0.519 117.5 54.1 105.0
C7 -0.546 -0.741 -0.233 34.2 -80.5 217.4
N8 -1.090 -0.628 -1.266 -32.4 95.9 -206.9
C9 -0.602 0.744 -1.951 -230.3 -187.3 32.0
C10 -1.635 1.167 -2.652 -165.5 141.9 -157.5
C11 -1.506 2.555 -3.537 218.1 -166.5 181.4
C12 -0.109 3.070 -3.425 -126.1 -36.4 -12.7
C13 0.753 2.344 -2.695 127.5 37.4 49.0
C14 0.522 1.239 -1.862 48.6 172.8 -120.7
H15 1.658 -2.314 5.622 22.7 39.0 -44.4
H16 1.331 -0.590 4.835 13.3 -19.3 9.2
H17 2.527 -1.528 4.172 205.1 5.0 -124.6
H18 -0.756 -3.436 2.033 16.9 32.6 8.0
H19 -1.477 -2.726 0.096 -64.4 -56.8 -50.2
H20 0.014 -0.074 0.404 15.4 10.4 -10.1
H21 -2.864 0.789 -2.845 98.9 8.8 28.8
H22 -2.132 3.030 -4.044 -134.4 79.0 -93.4
H23 0.070 4.028 -3.825 17.1 16.6 -13.9
H24 1.840 2.823 -2.580 -53.0 -26.5 -7.9
H25 1.175 0.832 -1.355 156.7 -81.0 112.2

Bond to hydrogen, length, relaxed length, force on H away from its neighbour:
C1–H15 1.172 1.084 -61.3
C1–H16 1.115 1.087 -21.9
C1–H17 0.906 1.086 238.8
C5–H18 1.127 1.080 -33.5
C6–H19 0.990 1.082 96.9
C7–H20 1.079 1.087 8.5
C10–H21 1.300 1.081 -100.3
C11–H22 0.935 1.081 180.7
C12–H23 1.053 1.081 23.3
C13–H24 1.193 1.081 -59.7
C14–H25 0.921 1.082 208.6